Reaction energies (calculated, isolated molecules, 298.15 K, from a machine-learned potential, ±3 kJ/mol):

| reaction | type | heat of reaction (kJ/mol) |
| --- | --- | --- |
| Cc1ccc(CC(=O)CC(F)F)cc1 + ClCl → O=C(Cc1ccc(CCl)cc1)CC(F)F + Cl | chlorination of a saturated carbon | -112.6 |
| Cc1ccc(CC(=O)CC(F)F)cc1 + O[N+](=O)[O-] → Cc1ccc(CC(=O)CC(F)F)cc1[N+](=O)[O-] + O | nitration of the aromatic ring with nitric acid | -117.5 |
| Cc1ccc(CC(=O)CC(F)F)cc1 + O → Cc1ccc(CC(O)(O)CC(F)F)cc1 | hydration of the carbonyl group | -34.9 |
| Cc1ccc(CC(=O)CC(F)F)cc1 + ClCl → Cc1ccc(CC(=O)CC(F)(F)Cl)cc1 + Cl | chlorination of a saturated carbon | -119.3 |
| CCN1CCC(C)CC1 + ClCl → CCN1CCC(C)(Cl)CC1 + Cl | chlorination of a saturated carbon | -141.5 |
| CCN1CCC(C)CC1 + C → CC + CC1CCN(C)CC1 | exchange of groups with methane | 13.8 |
| CCN1CCC(C)CC1 + ClCl → CCN1CCC(C)CC1Cl + Cl | chlorination of a saturated carbon | -155.7 |